Heats of reaction (calculated, gas phase, 298.15 K, ±2 kJ/mol):

reaction: reaction enthalpy (kJ/mol)
[N-]=[N+]=CBr + O → OCBr + N#N: -275
[N-]=[N+]=CBr + Cl → [N-]=[N+]=CCl + Br: 10
[N-]=[N+]=CC(=O)O + C → CC=[N+]=[N-] + O=CO: 64
[N-]=[N+]=CC(=O)O → C=[N+]=[N-] + O=C=O: -6
[N-]=[N+]=CC(=O)O + CN → CNC(=O)C=[N+]=[N-] + O: -23
[N-]=[N+]=CC(=O)O + O → O=C(O)CO + N#N: -216
[N-]=[N+]=CC(=O)O + C → C=[N+]=[N-] + CC(=O)O: 32
[N-]=[N+]=CC(=O)O + CO → COC(=O)C=[N+]=[N-] + O: -20